Enthalpies of homolysis (calculated, gas phase, 298.15 K, some bonds left out, ±0.5 kcal/mol)

CS(=O)(=O)OC1CCCC(N)C1:

bond: radicals formed | enthalpy of homolysis (kcal/mol)
C-S: [CH3] + NC1CCCC(O[S](=O)=O)C1 | 78.5
O-S: C[S](=O)=O + NC1CCCC([O])C1 | 82.8
C-N: CS(=O)(=O)OC1C[CH]CCC1 + [NH2] | 86.9
C-O: CS([O])(=O)=O + NC1C[CH]CCC1 | 90.5
C-H: CS(=O)(=O)OC1CCC[C](N)C1 + [H] | 91.2
C-H: CS(=O)(=O)OC1C[CH]CC(N)C1 + [H] | 99.4
C-H: CS(=O)(=O)O[C]1CCCC(N)C1 + [H] | 100.1
C-H: CS(=O)(=O)OC1[CH]CCC(N)C1 + [H] | 100.2
C-H: CS(=O)(=O)OC1[CH]C(N)CCC1 + [H] | 100.3
C-H: CS(=O)(=O)OC1CC[CH]C(N)C1 + [H] | 100.3
N-H: CS(=O)(=O)OC1CCCC([NH])C1 + [H] | 101.2
C-H: [CH2]S(=O)(=O)OC1CCCC(N)C1 + [H] | 105.2

CSC1CCCC(Br)C1:

C-Br: CSC1C[CH]CCC1 + [Br] | 71.9
C-S: C[S] + BrC1C[CH]CCC1 | 72.3
C-S: [CH3] + [S]C1CCCC(Br)C1 | 73.8
C-H: CS[C]1CCCC(Br)C1 + [H] | 92.1
C-H: [CH2]SC1CCCC(Br)C1 + [H] | 93.6
C-H: CSC1[CH]C(Br)CCC1 + [H] | 96.9
C-H: CSC1CCC[C](Br)C1 + [H] | 97.6
C-H: CSC1[CH]CCC(Br)C1 + [H] | 98.8
C-H: CSC1C[CH]CC(Br)C1 + [H] | 99.0